Electron affinities of radicals, computed (isolated molecules, 298.15 K, ±3 kJ/mol):

radical: anion; electron affinity (kJ/mol)
O=S(=O)([CH]Cc1ccccc1)NCC1CC1: O=S(=O)([CH-]Cc1ccccc1)NCC1CC1; 200
Nc1nnc(S(=O)(=O)[CH]OC(F)(F)F)nc1CCC=O: Nc1nnc(S(=O)(=O)[CH-]OC(F)(F)F)nc1CCC=O; 272
O=S(=O)(CCc1ccccc1)[N]CC1CC1: O=S(=O)(CCc1ccccc1)[N-]CC1CC1; 291
Nc1nnc(S(=O)(=O)COC(F)(F)F)nc1C[CH]C=O: Nc1nnc(S(=O)(=O)COC(F)(F)F)nc1C[CH-]C=O; 320
[C]#Cc1cccc(C(C)(C)C)n1: [C-]#Cc1cccc(C(C)(C)C)n1; 323
[NH]c1nnc(S(=O)(=O)COC(F)(F)F)nc1CCC=O: [NH-]c1nnc(S(=O)(=O)COC(F)(F)F)nc1CCC=O; 357
N#Cc1ccc(N(C([O])=O)C2CO2)cc1: N#Cc1ccc(N(C(=O)[O-])C2CO2)cc1; 422